Conformers, computed (isolated molecules, atoms numbered as in the SMILES, hydrogens last, from a machine-learned potential, ±0.4 kJ/mol)

CN[C@H]1Cc2c(ccc3[nH]ncc23)[C@H]1F:

conformer: shape, energy above the lowest (kJ/mol)
1: C1-N2-C3-C4 175°, 0.00
2: C1-N2-C3-C4 57°, 2.94
3: C1-N2-C3-C4 -59°, 9.82
4: C1-N2-C3-C4 175°, 11.52
5: C1-N2-C3-C4 76°, 12.08

CN[C@H]1Cc2c(ccc3[nH]ncc23)[C@@H]1F:

1: C1-N2-C3-C4 69°, 0.00
2: C1-N2-C3-C4 170°, 0.90
3: C1-N2-C3-C4 164°, 3.82
4: C1-N2-C3-C4 73°, 4.23
5: C1-N2-C3-C4 64°, 6.75

CN[C@H]1Cc2c1ccc(C#N)c2C#Cc1cnnc2ccccc12:

1: C1-N2-C3-C4 69°, 0.00
2: C1-N2-C3-C4 -172°, 1.74
3: C1-N2-C3-C4 -67°, 4.07
4: C1-N2-C3-C4 81°, 5.11
5: C1-N2-C3-C4 -174°, 5.19

CN[C@H]1Cc2csnc2[C@H](OC(F)(F)F)C1:

1: C1-N2-C3-C4 163°; C9-C10-O11-C12 135°; C10-O11-C12-F13 57°, 0.00
2: C1-N2-C3-C4 69°; C9-C10-O11-C12 128°; C10-O11-C12-F13 178°, 3.05
3: C1-N2-C3-C4 62°; C9-C10-O11-C12 134°; C10-O11-C12-F13 57°, 3.45
4: C1-N2-C3-C4 -61°; C9-C10-O11-C12 135°; C10-O11-C12-F13 -63°, 8.38
5: C1-N2-C3-C4 170°; C9-C10-O11-C12 -77°; C10-O11-C12-F13 161°, 9.96